**Reaction enthalpies from bond strengths (calculated, isolated molecules, 298.15 K, bond dissociation enthalpies in kJ/mol, ±2 kJ/mol)**

CC(C=O)CCN + bromine, BrBr -> hydrogen bromide, Br + NCCC(C=O)CBr; broken H-C in CC(C=O)CCN 424.3, Br-Br in bromine, BrBr 192.5; formed H-Br in hydrogen bromide, Br 364.7, C-Br in NCCC(C=O)CBr 293.6; ΔH 616.8 - 658.3 = -41.5 kJ/mol

CCCCCN=[N+]=[N-] + hydrogen, [H][H] -> propane, CCC + CCN=[N+]=[N-]; broken C-C in CCCCCN=[N+]=[N-] 377.2, H-H in hydrogen, [H][H] 435.4; formed C-H in propane, CCC 424.1, C-H in CCN=[N+]=[N-] 429.9; ΔH 812.6 - 854.0 = -41.4 kJ/mol

ON1CCC(Cl)CC1 + hydrogen chloride, Cl -> ClC1CCN(Cl)CC1 + water, O; broken N-O in ON1CCC(Cl)CC1 265.4, Cl-H in hydrogen chloride, Cl 431.1; formed N-Cl in ClC1CCN(Cl)CC1 247.1, O-H in water, O 496.4; ΔH 696.5 - 743.5 = -47.0 kJ/mol

C#CC(=S)CCN + chloromethane, CCl -> C#CC(=S)CC + NCCl; broken C-C in C#CC(=S)CCN 274.2, C-Cl in chloromethane, CCl 349.7; formed C-C in C#CC(=S)CC 303.1, C-Cl in NCCl 342.8; ΔH 623.9 - 645.9 = -22.0 kJ/mol